## Bonds broken and formed, calculated (gas phase, 298.15 K, bond dissociation enthalpies in kcal/mol, ±0.5 kcal/mol)

COC=S + C (methane) → CC (ethane) + OC=S: ΔH -6.6 kcal/mol
  broken: C-O in COC=S 65.3, C-H in C (methane) 104.7
  formed: C-C in CC (ethane) 90.0, O-H in OC=S 86.6

C=CC(OC(=O)CP(C)C)c1ccccc1 + OO (hydrogen peroxide) → C=CC(O)OC(=O)CP(C)C + Oc1ccccc1 (phenol): ΔH -60.1 kcal/mol
  broken: C-C in C=CC(OC(=O)CP(C)C)c1ccccc1 87.4, O-O in OO (hydrogen peroxide) 50.1
  formed: C-O in C=CC(O)OC(=O)CP(C)C 86.3, C-O in Oc1ccccc1 (phenol) 111.3